Deprotonation enthalpy by substituent (calculated, isolated molecules, 298.15 K, machine-learned potential, ±0.5 kcal/mol)

substituent: molecule; product; deprotonation enthalpy (kcal/mol)
methyl: CCC(=O)N(C)CN(C)C; C[CH-]C(=O)N(C)CN(C)C; 373.9
phenyl: CN(C)CN(C)C(=O)Cc1ccccc1; CN(C)CN(C)C(=O)[CH-]c1ccccc1; 356.2
fluoro: CN(C)CN(C)C(=O)CF; CN(C)CN(C)C(=O)[CH-]F; 371.5
hydroxymethyl: CN(C)CN(C)C(=O)CCO; CN(C)CN(C)C(=O)[CH-]CO; 365.7
chloro: CN(C)CN(C)C(=O)CCl; CN(C)CN(C)C(=O)[CH-]Cl; 364.1
mercapto: CN(C)CN(C)C(=O)CS; CN(C)CN(C)C(=O)[CH-]S; 362.5
dimethylamino: CN(C)CC(=O)N(C)CN(C)C; CN(C)[CH-]C(=O)N(C)CN(C)C; 371.1
amino: CN(C)CN(C)C(=O)CN; CN(C)CN(C)C(=O)[CH-]N; 372.5
methoxy: COCC(=O)N(C)CN(C)C; CO[CH-]C(=O)N(C)CN(C)C; 371.9
isopropyl: CC(C)CC(=O)N(C)CN(C)C; CC(C)[CH-]C(=O)N(C)CN(C)C; 370.7
carboxy: CN(C)CN(C)C(=O)CC(=O)O; CN(C)CN(C)C(=O)[CH-]C(=O)O; 338.7
tert-butyl: CN(C)CN(C)C(=O)CC(C)(C)C; CN(C)CN(C)C(=O)[CH-]C(C)(C)C; 369.0